Calculated reaction enthalpies from bond strengths (isolated molecules, 298.15 K, bond dissociation enthalpies in kJ/mol, from a machine-learned potential, ±2 kJ/mol)

CN(CC1CC1)N=O + hydrogen bromide, Br -> bromocyclopropane, BrC1CC1 + CN(C)N=O: ΔH 34.5 kJ/mol
  broken: C-C in CN(CC1CC1)N=O 369.4, Br-H in hydrogen bromide, Br 364.7
  formed: C-Br in bromocyclopropane, BrC1CC1 324.3, C-H in CN(C)N=O 375.3

CN(CC1CO1)N=O + chloromethane, CCl -> methyloxirane, CC1CO1 + CN(CCl)N=O: ΔH -3.7 kJ/mol
  broken: C-C in CN(CC1CO1)N=O 357.8, C-Cl in chloromethane, CCl 349.7
  formed: C-C in methyloxirane, CC1CO1 404.7, C-Cl in CN(CCl)N=O 306.5

CN(CCF)N=O + hydrogen fluoride, F -> CN(CC(F)F)N=O + hydrogen, [H][H]: ΔH 49.7 kJ/mol
  broken: C-H in CN(CCF)N=O 419.7, F-H in hydrogen fluoride, F 570.3
  formed: C-F in CN(CC(F)F)N=O 504.9, H-H in hydrogen, [H][H] 435.4